**Reaction thermochemistry (computed, isolated molecules, 298.15 K, ±1 kcal/mol)**

{"reaction": "Sc1cc2ccc(Cc3ccccc3)cc2o1 + chlorine (ClCl) → Sc1cc2cc(Cl)c(Cc3ccccc3)cc2o1 + hydrogen chloride (Cl)", "type": "chlorination of the aromatic ring", "delta_h_kcal_per_mol": -29.6, "gibbs_energy_of_reaction_kcal_per_mol": -29.1}
{"reaction": "Sc1cc2ccc(Cc3ccccc3)cc2o1 + chlorine (ClCl) → Sc1cc2ccc(Cc3ccccc3Cl)cc2o1 + hydrogen chloride (Cl)", "type": "chlorination of the aromatic ring", "delta_h_kcal_per_mol": -30.1, "gibbs_energy_of_reaction_kcal_per_mol": -29.1}
{"reaction": "Sc1ccc2cc(-c3ccccc3)oc2c1 + nitric acid (O[N+](=O)[O-]) → O=[N+]([O-])c1ccccc1-c1cc2ccc(S)cc2o1 + water (O)", "type": "nitration of the aromatic ring with nitric acid", "delta_h_kcal_per_mol": -24.3, "gibbs_energy_of_reaction_kcal_per_mol": -22.4}
{"reaction": "Sc1ccc2cc(-c3ccccc3)oc2c1 + nitric acid (O[N+](=O)[O-]) → O=[N+]([O-])c1cc2cc(-c3ccccc3)oc2cc1S + water (O)", "type": "nitration of the aromatic ring with nitric acid", "delta_h_kcal_per_mol": -27.2, "gibbs_energy_of_reaction_kcal_per_mol": -25.0}
{"reaction": "Sc1ccc2cc(Cc3ccccc3)oc2c1 + methane (C) → Cc1cc2ccc(S)cc2o1 + toluene (Cc1ccccc1)", "type": "exchange of groups with methane", "delta_h_kcal_per_mol": 2.4, "gibbs_energy_of_reaction_kcal_per_mol": -1.0}
{"reaction": "Sc1ccc2cc(Cc3ccccc3)oc2c1 + chlorine (ClCl) → Sc1ccc2cc(Cc3cccc(Cl)c3)oc2c1 + hydrogen chloride (Cl)", "type": "chlorination of the aromatic ring", "delta_h_kcal_per_mol": -29.3, "gibbs_energy_of_reaction_kcal_per_mol": -28.6}
{"reaction": "Sc1ccc2cc(Cl)oc2c1 + nitric acid (O[N+](=O)[O-]) → O=[N+]([O-])c1cc2cc(Cl)oc2cc1S + water (O)", "type": "nitration of the aromatic ring with nitric acid", "delta_h_kcal_per_mol": -26.5, "gibbs_energy_of_reaction_kcal_per_mol": -24.5}
{"reaction": "Sc1ccc2cc(Cl)oc2c1 + chlorine (ClCl) → Sc1ccc2cc(Cl)oc2c1Cl + hydrogen chloride (Cl)", "type": "chlorination of the aromatic ring", "delta_h_kcal_per_mol": -27.5, "gibbs_energy_of_reaction_kcal_per_mol": -26.7}
{"reaction": "Sc1ccc2ccoc2c1 + chlorine (ClCl) → Sc1ccc2cc(Cl)oc2c1 + hydrogen chloride (Cl)", "type": "chlorination of the aromatic ring", "delta_h_kcal_per_mol": -26.8, "gibbs_energy_of_reaction_kcal_per_mol": -26.4}
{"reaction": "Sc1ccc2ccoc2c1 + nitric acid (O[N+](=O)[O-]) → O=[N+]([O-])c1cc(S)cc2occc12 + water (O)", "type": "nitration of the aromatic ring with nitric acid", "delta_h_kcal_per_mol": -29.8, "gibbs_energy_of_reaction_kcal_per_mol": -28.5}
{"reaction": "c1cc2cc(C3CC3)oc2cc1C1CC1 + chlorine (ClCl) → Clc1cc2cc(C3CC3)oc2cc1C1CC1 + hydrogen chloride (Cl)", "type": "chlorination of the aromatic ring", "delta_h_kcal_per_mol": -28.9, "gibbs_energy_of_reaction_kcal_per_mol": -28.5}
{"reaction": "c1cc2cc(C3CC3)oc2cc1C1CC1 + nitric acid (O[N+](=O)[O-]) → O=[N+]([O-])c1c(C2CC2)oc2cc(C3CC3)ccc12 + water (O)", "type": "nitration of the aromatic ring with nitric acid", "delta_h_kcal_per_mol": -29.6, "gibbs_energy_of_reaction_kcal_per_mol": -28.0}
{"reaction": "c1ccc(-c2ccc3ccoc3c2)cc1 + nitric acid (O[N+](=O)[O-]) → O=[N+]([O-])c1cc2ccoc2cc1-c1ccccc1 + water (O)", "type": "nitration of the aromatic ring with nitric acid", "delta_h_kcal_per_mol": -26.0, "gibbs_energy_of_reaction_kcal_per_mol": -24.6}
{"reaction": "c1ccc(-c2ccc3ccoc3c2)cc1 + nitric acid (O[N+](=O)[O-]) → O=[N+]([O-])c1cccc(-c2ccc3ccoc3c2)c1 + water (O)", "type": "nitration of the aromatic ring with nitric acid", "delta_h_kcal_per_mol": -30.7, "gibbs_energy_of_reaction_kcal_per_mol": -29.0}